**Isomers (calculated, gas phase, 298.15 K)**

**C8H15NOS (±0.9 kJ/mol)**

isomer: ΔH relative to the lowest isomer listed (kJ/mol)
C1CNCC[C@H]2OCS[C@H]2C1: 5
C1CNCC[C@H]2OCS[C@@H]2C1: 0

**C6H4O5 (±2 kJ/mol)**

COC(=O)C1=CC(=O)OC1=O: 71
CC(=O)OC1=CC(=O)OC1=O: 49
O=C(O)c1ccc(C(=O)O)o1: 31
O=C(O)c1cocc1C(=O)O: 22
O=C(O)CC1=CC(=O)OC1=O: 0

**C15H21N5O2S2 (±1.4 kJ/mol)**

OCN1CC[C@H]2CS[C@@H](CCc3cnnc4nnoc34)S[C@H]2CC1: 12
OCN1CC[C@H]2CS[C@@H](CCc3cnnc4nnoc34)S[C@@H]2CC1: 3
OCN1CC[C@H]2CS[C@H](CCc3cnnc4nnoc34)S[C@H]2CC1: 3
OCN1CC[C@H]2CS[C@H](CCc3cnnc4nnoc34)S[C@@H]2CC1: 0

**C15H17NOS2 (±1.2 kJ/mol)**

CS[C@]12CSC[C@H](C#Cc3ccccc3)[C@@H]1OCN2: 37
CS[C@]12CSC[C@@H](C#Cc3ccccc3)[C@@H]1OCN2: 21
CS[C@]12CSC[C@H](C#Cc3ccccc3)[C@H]1OCN2: 10
CS[C@]12CSC[C@@H](C#Cc3ccccc3)[C@H]1OCN2: 0